Computed reaction energies (gas phase, 298.15 K, from a machine-learned potential, ±0.8 kcal/mol)

reaction: ΔH (kcal/mol)
- CC(C)(C)OC(OC(=O)c1cc[nH]n1)c1c[nH]cc1O + ClCl -> CC(C)(CCl)OC(OC(=O)c1cc[nH]n1)c1c[nH]cc1O + Cl: -28.4
- CC(C)(C)OC(OC(=O)c1cc[nH]n1)c1c[nH]cc1O + O[N+](=O)[O-] -> CC(C)(C)OC(OC(=O)c1n[nH]cc1[N+](=O)[O-])c1c[nH]cc1O + O: -22.0
- CC(C)(C)OC(OC(=O)c1cc[nH]n1)c1c[nH]cc1O + O[N+](=O)[O-] -> CC(C)(C)OC(OC(=O)c1cc[nH]n1)c1c(O)c[nH]c1[N+](=O)[O-] + O: -30.9
- CC(C)(C)OC(OC(=O)c1cc[nH]n1)c1c[nH]cc1O + O -> CC(C)(C)OC(O)c1c[nH]cc1O + O=C(O)c1cc[nH]n1: 0.8
- NC(=O)C=CC=Nc1ccccc1 + O[N+](=O)[O-] -> NC(=O)C=CC=Nc1ccccc1[N+](=O)[O-] + O: -25.6
- NC(=O)C=CC=Nc1ccccc1 + C=CC=C -> NC(=O)C1CC=CCC1C=Nc1ccccc1: -37.9
- NC(=O)C=CC=Nc1ccccc1 + C -> CC=CC=Nc1ccccc1 + NC=O: 7.0
- NC(=O)C=CC=Nc1ccccc1 + Cl -> NC(=O)CC(Cl)C=Nc1ccccc1: -11.8
- CS(=O)C1CCOC1=O + ClCl -> CS(=O)C1CC(Cl)OC1=O + Cl: -30.0
- CS(=O)C1CCOC1=O + ClCl -> CS(=O)C1(Cl)CCOC1=O + Cl: -26.4
- C=CCCCC(C)(C)C + C -> C=CCCC + CC(C)(C)C: 1.5
- C=CCCCC(C)(C)C + C -> C=CCC + CCC(C)(C)C: 2.9
- C=CCCCC(C)(C)C + O -> CC(C)(C)CCCCCO: -8.1
- C=CCCCC(C)(C)C + Cl -> CC(Cl)CCCC(C)(C)C: -18.2
- CC(C)Nc1ccccc1N=CC12CCCCC1CC2 + ClCl -> CC(C)Nc1cccc(Cl)c1N=CC12CCCCC1CC2 + Cl: -28.8
- CC(C)Nc1ccccc1N=CC12CCCCC1CC2 + [H][H] -> CCC1(C=Nc2ccccc2NC(C)C)CCCCC1: -34.9
- CC(C)Nc1ccccc1N=CC12CCCCC1CC2 + O[N+](=O)[O-] -> CC(C)Nc1cccc([N+](=O)[O-])c1N=CC12CCCCC1CC2 + O: -28.3
- CC(C)Nc1ccccc1N=CC12CCCCC1CC2 + [H][H] -> CC(C)Nc1ccccc1NCC12CCCCC1CC2: -21.0
- NCC(N)C(=O)OCF + ClCl -> NCC(N)C(=O)OC(F)Cl + Cl: -28.6
- NCC(N)C(=O)OCF + ClCl -> NC(Cl)C(N)C(=O)OCF + Cl: -33.4
- NCC(N)C(=O)OCF + C -> CCN + NCC(=O)OCF: 5.9
- NCC(N)C(=O)OCF + C -> CC(N)CN + O=COCF: 9.0